Distorted molecules, calculated forces (kJ/mol/Å, ±0.9) and positions (Å). Atoms in the order of the SMILES, hydrogens last

## CC(=O)C[C@@H](C)Cl

Energy above the relaxed shape: 396.0 kJ/mol

atom	Fx (kJ/mol/Å)	Fy (kJ/mol/Å)	Fz (kJ/mol/Å)	x (Å)	y (Å)	z (Å)
C1	299.1	-300.0	42.4	-0.014	-1.945	-1.489
C2	-87.8	-475.5	-503.4	0.309	-0.619	-0.915
O3	195.4	499.8	-179.0	0.696	0.114	-1.736
C4	271.3	422.5	1077.8	0.125	-0.573	0.396
C5	-308.5	-344.3	215.1	0.390	1.037	1.029
C6	101.1	-621.7	80.1	-0.764	1.912	0.700
Cl7	10.1	-33.6	-85.7	0.511	0.956	2.892
H8	-10.0	-41.3	51.9	0.285	-1.876	-2.548
H9	-22.4	-65.7	56.8	-1.055	-2.210	-1.442
H10	-312.6	174.0	-192.7	0.884	-2.739	-0.858
H11	-34.7	-54.8	-6.8	-0.840	-0.832	0.788
H12	-229.1	79.4	-207.8	0.996	-1.119	1.084
H13	332.3	118.0	-123.1	1.293	1.358	0.760
H14	41.3	641.2	173.1	-0.638	2.844	0.827
H15	-57.3	-14.0	-490.1	-0.698	1.734	-0.269
H16	-188.2	15.8	91.4	-1.579	1.358	1.031

## Fc1cc(Cl)no1

Energy above the relaxed shape: 244.6 kJ/mol

atom	Fx (kJ/mol/Å)	Fy (kJ/mol/Å)	Fz (kJ/mol/Å)	x (Å)	y (Å)	z (Å)
F1	-264.9	248.0	-471.8	-0.890	0.834	-1.816
C2	1161.6	250.8	-268.9	-0.698	0.404	-0.678
C3	-543.4	-184.5	577.9	0.713	0.260	-0.363
C4	-48.1	-106.9	-379.3	0.374	-0.412	1.007
Cl5	-175.0	59.1	-98.7	1.607	-1.046	2.127
N6	271.1	37.7	319.4	-0.944	-0.895	0.927
O7	-499.1	-395.3	385.0	-1.539	-0.206	-0.126
H8	97.9	91.3	-63.6	1.588	0.759	-0.607

## COCC/N=C\CCl

Energy above the relaxed shape: 127.4 kJ/mol

atom	Fx (kJ/mol/Å)	Fy (kJ/mol/Å)	Fz (kJ/mol/Å)	x (Å)	y (Å)	z (Å)
C1	-2.5	-1.2	-1.1	-2.046	-0.333	1.372
O2	1.8	0.6	-0.9	-0.840	0.030	0.738
C3	6.6	1.1	7.6	0.244	-0.747	1.200
C4	45.0	-59.5	116.1	1.475	-0.370	0.407
N5	230.4	-244.5	505.7	1.355	-0.838	-0.964
C6	-236.1	-75.4	-1082.6	0.845	-0.012	-1.649
C7	-31.2	220.5	162.5	0.275	1.293	-1.707
Cl8	1.9	-40.1	16.5	0.943	2.324	-3.010
H9	0.3	0.1	-1.0	-1.983	-0.184	2.454
H10	0.5	1.4	0.4	-2.292	-1.380	1.175
H11	0.4	-0.2	0.6	-2.830	0.302	0.969
H12	-0.4	-1.6	0.3	0.029	-1.812	1.066
H13	-2.5	-0.5	-0.9	0.415	-0.558	2.266
H14	1.1	5.3	11.5	2.334	-0.873	0.850
H15	2.2	-2.4	-1.2	1.638	0.707	0.490
H16	4.3	142.1	260.4	0.755	-0.507	-2.854
H17	8.8	-21.6	-0.9	-0.802	1.275	-1.838
H18	-30.6	76.0	7.0	0.505	1.764	-0.762

## CC(=O)OC(CBr)OC(C)=O

Energy above the relaxed shape: 22.1 kJ/mol

atom	Fx (kJ/mol/Å)	Fy (kJ/mol/Å)	Fz (kJ/mol/Å)	x (Å)	y (Å)	z (Å)
C1	10.8	23.2	-73.0	2.580	-1.628	-1.338
C2	7.0	-7.1	-104.1	1.167	-1.170	-1.066
O3	51.6	-9.6	30.8	0.277	-1.047	-1.876
O4	-24.8	10.6	31.4	1.005	-0.905	0.238
C5	125.5	18.7	241.8	-0.301	-0.491	0.576
C6	-243.3	-43.5	-131.0	-0.405	-0.626	2.118
Br7	6.4	-16.9	9.7	-0.423	-2.489	2.603
O8	8.6	64.6	-63.0	-0.359	0.881	0.301
C9	-52.1	-26.0	-2.5	-1.586	1.360	-0.007
C10	82.9	81.7	69.0	-1.546	2.747	-0.569
O11	7.3	17.5	-9.0	-2.583	0.706	0.174
H12	16.0	33.1	-14.5	2.760	-2.539	-0.755
H13	-22.8	0.4	80.7	2.711	-1.819	-2.424
H14	-39.5	-54.4	11.3	3.292	-0.826	-1.060
H15	-70.3	-29.9	-40.0	-1.026	-1.056	0.048
H16	93.2	-32.0	-25.6	-1.401	-0.218	2.426
H17	108.5	60.5	40.2	0.372	-0.155	2.641
H18	15.0	-12.1	-2.7	-2.561	3.124	-0.683
H19	-60.1	-77.0	-92.0	-0.979	3.418	0.152
H20	-19.7	-1.7	42.4	-1.015	2.752	-1.534

## C[S@@](=O)/C=C\OCc1ccc([N+](=O)[O-])cc1

Energy above the relaxed shape: 371.4 kJ/mol

atom	Fx (kJ/mol/Å)	Fy (kJ/mol/Å)	Fz (kJ/mol/Å)	x (Å)	y (Å)	z (Å)
C1	1.9	1.0	-1.7	1.622	3.059	3.263
S2	-4.0	0.5	2.3	1.290	1.352	2.821
O3	2.0	-0.4	1.5	-0.172	1.260	2.576
C4	-1.0	-7.4	-4.6	2.100	1.434	1.240
C5	-1.5	23.7	-4.9	2.159	0.332	0.487
O6	-79.6	9.5	-42.3	1.737	-0.859	0.956
C7	550.8	-256.9	130.7	1.359	-1.793	-0.045
C8	-846.1	860.6	749.0	0.326	-1.686	-0.896
C9	79.1	-143.9	-163.4	-0.876	-0.619	-0.060
C10	175.2	-8.0	142.3	-2.091	-0.332	-0.673
C11	48.3	-106.8	-147.7	-2.358	-0.880	-1.916
N12	5.9	-10.9	-13.8	-3.641	-0.578	-2.565
O13	0.7	3.2	6.6	-4.411	0.168	-1.981
O14	-2.9	1.4	-0.5	-3.859	-1.093	-3.653
C15	-188.7	117.9	35.2	-1.456	-1.700	-2.577
C16	97.3	-382.1	-629.8	-0.244	-1.971	-1.960
H17	-0.6	0.3	1.2	1.153	3.228	4.228
H18	0.7	-0.9	0.7	1.180	3.709	2.510
H19	-0.9	-0.2	-0.4	2.698	3.209	3.336
H20	2.0	0.3	0.1	2.470	2.375	0.863
H21	0.5	-0.9	-0.8	2.556	0.342	-0.523
H22	136.7	-32.1	54.2	2.150	-1.874	-0.796
H23	29.3	0.0	22.1	1.281	-2.748	0.471
H24	16.5	-4.6	-1.5	-0.654	-0.188	0.908
H25	0.6	4.3	7.4	-2.819	0.305	-0.197
H26	10.0	-1.8	6.0	-1.705	-2.099	-3.547
H27	-32.1	-65.4	-148.1	0.480	-2.598	-2.464

## COC(=O)/C=C/C=C/CCO

Energy above the relaxed shape: 407.0 kJ/mol

atom	Fx (kJ/mol/Å)	Fy (kJ/mol/Å)	Fz (kJ/mol/Å)	x (Å)	y (Å)	z (Å)
C1	-533.2	-588.7	-153.1	2.976	-2.210	2.986
O2	175.8	59.4	131.8	2.076	-1.676	1.937
C3	-356.9	-100.9	-183.7	1.409	-2.558	1.282
O4	172.6	-136.6	134.7	1.302	-3.752	1.426
C5	176.8	893.1	-50.0	0.441	-2.043	0.326
C6	-335.5	-941.3	-194.0	0.480	-0.445	0.071
C7	-78.4	145.2	-124.7	-0.381	0.042	-0.948
C8	293.7	-16.3	361.0	-0.495	1.370	-1.248
C9	-311.6	-350.2	-493.8	-1.303	2.110	-2.120
C10	59.0	438.1	-85.2	-2.461	2.824	-1.484
O11	-150.0	-3.7	-40.3	-3.322	2.097	-0.723
H12	216.0	239.6	184.5	3.323	-1.352	3.353
H13	156.8	244.2	-67.7	2.247	-2.940	3.651
H14	134.1	105.0	11.1	3.453	-3.078	2.515
H15	-85.7	-119.8	-72.6	-0.152	-2.621	-0.293
H16	250.5	258.0	227.5	1.120	0.010	0.667
H17	51.6	-8.5	83.9	-0.984	-0.606	-1.618
H18	-8.5	-53.8	-0.6	0.129	2.052	-0.631
H19	-44.7	-14.4	32.2	-0.715	2.751	-2.801
H20	89.1	295.8	112.0	-1.787	1.105	-2.815
H21	162.9	-176.3	175.0	-3.114	3.485	-2.273
H22	-111.4	-66.5	-71.7	-1.888	3.603	-0.830
H23	77.1	-101.8	83.6	-2.841	1.470	-0.226